**Enthalpies of isomers (computed, isolated molecules, 298.15 K)**

**C8H17BN2O4 (±1 kJ/mol)**

isomer: enthalpy above the lowest of these (kJ/mol)
CCO[C@H]1CCN[C@H](/C=N/O)[C@@H]1B(O)O: 0
CCO[C@H]1CCN[C@@H](/C=N/O)[C@H]1B(O)O: 2
CCO[C@H]1CCN[C@H](/C=N\O)[C@@H]1B(O)O: 17
CCO[C@H]1CCN[C@H](/C=N\O)[C@H]1B(O)O: 32

**C12H11N5O3 (±1.3 kJ/mol)**

C=CN(C#N)c1cnc2c(c1)[C@H](C(N)=O)[C@@H](C(=O)O)N2: 0
C=CN(C#N)c1cnc2c(c1)[C@H](C(N)=O)[C@H](C(=O)O)N2: 12

**C8H16N2O3 (±1 kJ/mol)**

CC(C)[C@H]1NCC[C@@H]([N+](=O)[O-])CO1: 0
CC(C)[C@H]1NCC[C@H]([N+](=O)[O-])CO1: 3

**C3H4ClFO3 (±1.5 kJ/mol)**

O=C(OCF)OCCl: 0
O=C(OCCl)[C@H](O)F: 7
O=C(OCF)[C@H](O)Cl: 8

**C4H6F3NSi (±1.7 kJ/mol)**

N#CC[SiH2]CC(F)(F)F: 0
N#C[C@H](C[SiH3])C(F)(F)F: 64

**C11H8ClNO (±3 kJ/mol)**

N#Cc1ccc(/C=C/C(=O)CCl)cc1: 0
N#Cc1ccc(/C=C/[C@H](Cl)C=O)cc1: 26
C#C[C@](O)(C#N)Cc1ccc(Cl)cc1: 151